Calculated conformers (isolated molecules, atoms numbered as in the SMILES, hydrogens last, ±0.1 kcal/mol)

C=C[C@H]1CCC[C@@H](NC(C)=O)O1

| conformer | shape | relative energy (kcal/mol) |
| --- | --- | --- |
| 1 | C1-C2-C3-C4 -121°; C6-C7-N8-C9 -170°; C7-N8-C9-C10 18°; C2 on C3 equatorial; N8 on C7 equatorial | 0.00 |
| 2 | C1-C2-C3-C4 -121°; C6-C7-N8-C9 -83°; C7-N8-C9-C10 -176°; C2 on C3 equatorial; N8 on C7 equatorial | 0.13 |
| 3 | C1-C2-C3-C4 112°; C6-C7-N8-C9 -82°; C7-N8-C9-C10 -175°; C2 on C3 equatorial; N8 on C7 equatorial | 0.27 |
| 4 | C1-C2-C3-C4 11°; C6-C7-N8-C9 -84°; C7-N8-C9-C10 -176°; C2 on C3 equatorial; N8 on C7 equatorial | 0.68 |
| 5 | C1-C2-C3-C4 12°; C6-C7-N8-C9 -168°; C7-N8-C9-C10 16°; C2 on C3 equatorial; N8 on C7 equatorial | 0.90 |

C=C[C@H]1CCC[C@H](OC)O1

| conformer | shape | relative energy (kcal/mol) |
| --- | --- | --- |
| 1 | C1-C2-C3-C4 112°; C6-C7-O8-C9 175°; C2 on C3 equatorial; O8 on C7 axial | 0.00 |
| 2 | C1-C2-C3-C4 16°; C6-C7-O8-C9 173°; C2 on C3 axial; O8 on C7 equatorial | 3.41 |
| 3 | C1-C2-C3-C4 -144°; C6-C7-O8-C9 173°; C2 on C3 axial; O8 on C7 equatorial | 3.57 |
| 4 | C1-C2-C3-C4 -121°; C6-C7-O8-C9 84°; C2 on C3 equatorial; O8 on C7 axial | 3.68 |
| 5 | C1-C2-C3-C4 -121°; C6-C7-O8-C9 173° | 3.71 |

C=C[C@H]1CCC[C@@H](S(C)(=O)=O)O1

| conformer | shape | relative energy (kcal/mol) |
| --- | --- | --- |
| 1 | C1-C2-C3-C4 -116°; C6-C7-S8-C9 175°; C2 on C3 equatorial; S8 on C7 equatorial | 0.00 |
| 2 | C1-C2-C3-C4 114°; C6-C7-S8-C9 174°; C2 on C3 equatorial; S8 on C7 equatorial | 0.10 |
| 3 | C1-C2-C3-C4 11°; C6-C7-S8-C9 172°; C2 on C3 equatorial; S8 on C7 equatorial | 0.87 |
| 4 | C1-C2-C3-C4 -126°; C6-C7-S8-C9 71°; C2 on C3 equatorial; S8 on C7 equatorial | 0.88 |
| 5 | C1-C2-C3-C4 -121°; C6-C7-S8-C9 -68°; C2 on C3 equatorial; S8 on C7 equatorial | 4.26 |

C=C[C@H]1CCC[C@H](SC)O1

| conformer | shape | relative energy (kcal/mol) |
| --- | --- | --- |
| 1 | C1-C2-C3-C4 -121°; C6-C7-S8-C9 179°; C2 on C3 equatorial; S8 on C7 axial | 0.00 |
| 2 | C1-C2-C3-C4 -145°; C6-C7-S8-C9 174°; C2 on C3 axial; S8 on C7 equatorial | 3.10 |
| 3 | C1-C2-C3-C4 -120°; C6-C7-S8-C9 76°; C2 on C3 equatorial; S8 on C7 axial | 3.49 |
| 4 | C1-C2-C3-C4 -144°; C6-C7-S8-C9 -64°; C2 on C3 axial; S8 on C7 equatorial | 3.62 |
| 5 | C1-C2-C3-C4 18°; C6-C7-S8-C9 -63°; C2 on C3 axial; S8 on C7 equatorial | 3.80 |

C=C[C@H]1CCC[C@@H](SC)O1

| conformer | shape | relative energy (kcal/mol) |
| --- | --- | --- |
| 1 | C1-C2-C3-C4 113°; C6-C7-S8-C9 -175°; C2 on C3 equatorial; S8 on C7 equatorial | 0.00 |
| 2 | C1-C2-C3-C4 -125°; C6-C7-S8-C9 62°; C2 on C3 equatorial; S8 on C7 equatorial | 0.69 |
| 3 | C1-C2-C3-C4 112°; C6-C7-S8-C9 62°; C2 on C3 equatorial; S8 on C7 equatorial | 1.10 |
| 4 | C1-C2-C3-C4 12°; C6-C7-S8-C9 62°; C2 on C3 equatorial; S8 on C7 equatorial | 1.35 |
| 5 | C1-C2-C3-C4 -120°; C6-C7-S8-C9 -75°; C2 on C3 equatorial; S8 on C7 equatorial | 2.68 |

C=C[C@H]1CCC[C@@H]([N+](=O)[O-])O1

| conformer | shape | relative energy (kcal/mol) |
| --- | --- | --- |
| 1 | C1-C2-C3-C4 -120°; C6-C7-N8-O9 -77°; C2 on C3 equatorial; N8 on C7 equatorial | 0.00 |
| 2 | C1-C2-C3-C4 110°; C6-C7-N8-O9 95°; C2 on C3 equatorial; N8 on C7 equatorial | 0.47 |
| 3 | C1-C2-C3-C4 115°; C6-C7-N8-O9 111° | 1.73 |
| 4 | C1-C2-C3-C4 14°; C6-C7-N8-O9 -72° | 2.95 |